**Heats of reaction, computed (gas phase, 298.15 K, from a machine-learned potential, ±3 kJ/mol)**

{"reaction": "NC(O)(O)Cc1ccc([N+](=O)[O-])cc1 + ClCl ⇌ NC(O)(O)Cc1ccc([N+](=O)[O-])cc1Cl + Cl", "type": "chlorination of the aromatic ring", "reaction_enthalpy_kj_per_mol": -119.3, "delta_g_kj_per_mol": -115.8}
{"reaction": "NCNc1cccc(Cl)c1 + O[N+](=O)[O-] ⇌ NCNc1cc(Cl)ccc1[N+](=O)[O-] + O", "type": "nitration of the aromatic ring with nitric acid", "reaction_enthalpy_kj_per_mol": -132.6, "delta_g_kj_per_mol": -125.5}
{"reaction": "C=C(COC=CC#CC)C1CO1 + ClCl ⇌ C=C(C(Cl)OC=CC#CC)C1CO1 + Cl", "type": "chlorination of a saturated carbon", "reaction_enthalpy_kj_per_mol": -127.7, "delta_g_kj_per_mol": -125.3}